## Conformers, calculated (gas phase, atoms numbered as in the SMILES, hydrogens last, ±0.4 kJ/mol)

### CN(C)[C@H]1[C@H](Cl)CCC[C@]1(N)Cl

conformer	shape	energy above the lowest (kJ/mol)
1	C1-N2-C4-C5 -22°; C9-C10-N11-H27 -176°; N2 on C4 equatorial; Cl6 on C5 equatorial; N11 on C10 axial; Cl12 on C10 equatorial	0.00
2	C1-N2-C4-C5 -63°; C9-C10-N11-H27 -53°; N2 on C4 equatorial; Cl6 on C5 equatorial; N11 on C10 axial; Cl12 on C10 equatorial	15.08
3	C1-N2-C4-C5 93°; C9-C10-N11-H27 -57°	25.22
4	C1-N2-C4-C5 111°; C9-C10-N11-H27 176°; N2 on C4 equatorial; Cl6 on C5 equatorial; N11 on C10 axial; Cl12 on C10 equatorial	26.91
5	C1-N2-C4-C5 116°; C9-C10-N11-H27 -56°	30.42

### CN(C)[C@H]1[C@H](Cl)CCC[C@@]1(N)Cl

conformer	shape	energy above the lowest (kJ/mol)
1	C1-N2-C4-C5 -29°; C9-C10-N11-H27 61°; N2 on C4 equatorial; Cl6 on C5 equatorial; N11 on C10 equatorial; Cl12 on C10 axial	0.00
2	C1-N2-C4-C5 -61°; C9-C10-N11-H27 177°; N2 on C4 equatorial; Cl6 on C5 equatorial; N11 on C10 equatorial; Cl12 on C10 axial	19.78
3	C1-N2-C4-C5 -27°; C9-C10-N11-H27 60°	24.38

### CN(C)[C@H]1[C@@H](Cl)CCC[C@]1(N)Cl

conformer	shape	energy above the lowest (kJ/mol)
1	C1-N2-C4-C5 49°; C9-C10-N11-H27 165°; N2 on C4 equatorial; Cl6 on C5 axial; N11 on C10 axial; Cl12 on C10 equatorial	0.00
2	C1-N2-C4-C5 100°; C9-C10-N11-H27 84°; N2 on C4 axial; Cl6 on C5 equatorial; N11 on C10 equatorial; Cl12 on C10 axial; hydrogen bond N11-H···N2 2.17 Å	6.67
3	C1-N2-C4-C5 101°; C9-C10-N11-H27 -159°; N2 on C4 axial; Cl6 on C5 equatorial; N11 on C10 equatorial; Cl12 on C10 axial; hydrogen bond N11-H···N2 2.26 Å	9.17
4	C1-N2-C4-C5 -37°; C9-C10-N11-H27 -55°	11.86
5	C1-N2-C4-C5 -97°; C9-C10-N11-H27 -41°; N2 on C4 equatorial; Cl6 on C5 axial; N11 on C10 axial; Cl12 on C10 equatorial	15.80